# Bonds broken and formed (computed, isolated molecules, 298.15 K, bond dissociation enthalpies in kcal/mol, from a machine-learned potential, ±0.5 kcal/mol)

N=C(CC(N)=O)C(N)=O + ClCl → NC(=O)Cl + N=C(CCl)C(N)=O; broken C-C in N=C(CC(N)=O)C(N)=O 79.7, Cl-Cl in ClCl 57.8; formed C-Cl in NC(=O)Cl 84.4, C-Cl in N=C(CCl)C(N)=O 74.3; ΔH 137.5 - 158.7 = -21.2 kcal/mol

CCCSCC=O + ClCl → CCC(Cl)SCC=O + Cl; broken C-H in CCCSCC=O 94.1, Cl-Cl in ClCl 57.8; formed C-Cl in CCC(Cl)SCC=O 78.1, H-Cl in Cl 103.0; ΔH 151.9 - 181.1 = -29.2 kcal/mol

CN=C(CB(O)O)CC(=O)O + ClCl → O=C(O)CC(CB(O)O)=NCCl + Cl; broken C-H in CN=C(CB(O)O)CC(=O)O 87.4, Cl-Cl in ClCl 57.8; formed C-Cl in O=C(O)CC(CB(O)O)=NCCl 69.8, H-Cl in Cl 103.0; ΔH 145.2 - 172.8 = -27.6 kcal/mol

CC(=O)c1ccc(C=O)cn1 + CCl → CC(=O)c1ccc(C(C)=O)nc1 + Cl; broken C-H in CC(=O)c1ccc(C=O)cn1 91.3, C-Cl in CCl 83.6; formed C-C in CC(=O)c1ccc(C(C)=O)nc1 86.0, H-Cl in Cl 103.0; ΔH 174.9 - 189.0 = -14.1 kcal/mol

CP(C)CC#N + CCl → CC#N + CP(C)CCl; broken C-C in CP(C)CC#N 117.8, C-Cl in CCl 83.6; formed C-C in CC#N 122.3, C-Cl in CP(C)CCl 79.6; ΔH 201.4 - 201.9 = -0.5 kcal/mol

O=Cc1cccc2ccc(C3CC3)cc12 + CCl → CC=O + Clc1cccc2ccc(C3CC3)cc12; broken C-C in O=Cc1cccc2ccc(C3CC3)cc12 98.8, C-Cl in CCl 83.6; formed C-C in CC=O 84.4, C-Cl in Clc1cccc2ccc(C3CC3)cc12 97.4; ΔH 182.4 - 181.8 = 0.6 kcal/mol